## Isomers (computed, isolated molecules, 298.15 K)

### C13H11F (±3 kJ/mol)

{"isomer": "Fc1ccc(Cc2ccccc2)cc1", "enthalpy_above_the_lowest_of_these_kj_per_mol": 0.0}
{"isomer": "CC#CC=C=CCc1ccc(F)cc1", "enthalpy_above_the_lowest_of_these_kj_per_mol": 315.1}
{"isomer": "C#CCCC=C=Cc1ccc(F)cc1", "enthalpy_above_the_lowest_of_these_kj_per_mol": 318.9}

### C13H14NO3P (±1.2 kJ/mol)

{"isomer": "C=C/C=C(/C(=O)P(C)C)c1ccc([N+](=O)[O-])cc1", "enthalpy_above_the_lowest_of_these_kj_per_mol": 0.0}
{"isomer": "C=C/C=C(\\C(=O)P(C)C)c1ccc([N+](=O)[O-])cc1", "enthalpy_above_the_lowest_of_these_kj_per_mol": 5.5}

### C9H9Cl2N5O2S (±1.2 kJ/mol)

{"isomer": "Nc1nnc(/C=C(\\Cl)[C@]2([N+](=O)[O-])CCSC2)c(Cl)n1", "enthalpy_above_the_lowest_of_these_kj_per_mol": 0.0}
{"isomer": "Nc1nnc(/C=C(/Cl)[C@]2([N+](=O)[O-])CCSC2)c(Cl)n1", "enthalpy_above_the_lowest_of_these_kj_per_mol": 3.3}

### C6H13FS (±1.5 kJ/mol)

{"isomer": "CC(C)(C)[C@H](F)CS", "enthalpy_above_the_lowest_of_these_kj_per_mol": 0.0}
{"isomer": "CC(C)CSCCF", "enthalpy_above_the_lowest_of_these_kj_per_mol": 31.1}
{"isomer": "CSCCCCCF", "enthalpy_above_the_lowest_of_these_kj_per_mol": 37.5}

### C8H8F3N5O6 (±1.3 kJ/mol)

{"isomer": "COC(=O)C[C@](O)(C=O)/C(=N\\O)n1nnnc1OC(F)(F)F", "enthalpy_above_the_lowest_of_these_kj_per_mol": 0.0}
{"isomer": "COC(=O)C[C@](O)(C=O)/C(=N/O)n1nnnc1OC(F)(F)F", "enthalpy_above_the_lowest_of_these_kj_per_mol": 2.7}

### C11H23N2O3PS (±1.2 kJ/mol)

{"isomer": "CC(=O)N(P(C)C)[C@]1(C)CCC[C@H](S(N)(=O)=O)C1", "enthalpy_above_the_lowest_of_these_kj_per_mol": 0.0}
{"isomer": "CC(=O)N(P(C)C)[C@]1(C)CCC[C@@H](S(N)(=O)=O)C1", "enthalpy_above_the_lowest_of_these_kj_per_mol": 17.0}

### C11H12N8 (±1.2 kJ/mol)

{"isomer": "Cc1cnc2[nH]nc(/C=C\\c3ncn[nH]3)c2c1NN", "enthalpy_above_the_lowest_of_these_kj_per_mol": 0.0}
{"isomer": "Cc1cnc2[nH]nc(/C=C/c3ncn[nH]3)c2c1NN", "enthalpy_above_the_lowest_of_these_kj_per_mol": 6.8}

### C8H10O2S2 (±0.9 kJ/mol)

{"isomer": "C/C(=C/c1cccs1)S(C)(=O)=O", "enthalpy_above_the_lowest_of_these_kj_per_mol": 18.9}
{"isomer": "C/C(=C\\c1cccs1)S(C)(=O)=O", "enthalpy_above_the_lowest_of_these_kj_per_mol": 0.0}